## Calculated geometry (gas phase, Å, at the energy minimum)

### O=C(O)n1ccc(NC(=O)[C@@]23CCC[C@@H](/C=N/O)[C@@H]2CC3)c1, C15H19N3O4

41
O=C(O)n1ccc(NC(=O)[C@@]23CCC[C@@H](/C=N/O)[C@@H]2CC3)c1 C15H19N3O4
O 3.1978 5.6715 -1.2647
C 2.6244 4.7168 -1.7175
O 2.4185 4.5021 -3.0261
N 2.0900 3.6963 -0.9564
C 2.1555 3.6773 0.4242
C 1.5264 2.5524 0.8567
C 1.0579 1.8538 -0.3058
N 0.3505 0.6541 -0.2276
C -0.1917 -0.0065 -1.2906
O -0.0738 0.3919 -2.4368
C -0.9413 -1.2776 -0.9580
C 0.0222 -2.4734 -0.8864
C 0.5844 -2.7014 0.5106
C -0.5471 -2.9677 1.4995
C -1.5285 -1.7981 1.6069
C -1.0217 -0.6672 2.4540
N 0.1533 -0.6730 2.9459
O 0.3933 0.5077 3.6717
C -1.9512 -1.2624 0.2348
C -2.9142 -2.0827 -0.6489
C -2.1401 -1.5743 -1.8849
C 1.4098 2.5681 -1.4151
H 2.8157 5.2546 -3.4780
H 2.6437 4.4772 0.9484
H 1.3871 2.2450 1.8798
H 0.2416 0.2592 0.6910
H -0.5225 -3.3728 -1.1867
H 0.8160 -2.3313 -1.6216
H 1.1775 -1.8458 0.8373
H 1.2590 -3.5582 0.4948
H -1.0991 -3.8499 1.1660
H -0.1475 -3.1926 2.4875
H -2.4428 -2.1471 2.1013
H -1.6773 0.1850 2.6326
H 1.2655 0.3489 4.0408
H -2.3531 -0.2507 0.3383
H -2.7803 -3.1535 -0.4988
H -3.9726 -1.8440 -0.5783
H -2.5637 -0.6537 -2.2808
H -1.9613 -2.2679 -2.7028
H 1.2398 2.3899 -2.4564

Rotational constants (GHz): 0.505, 0.163, 0.134

### O=C(O)n1ccc(NC(=O)[C@@]23CCC[C@@H](/C=N/O)[C@H]2CC3)c1, C15H19N3O4

41
O=C(O)n1ccc(NC(=O)[C@@]23CCC[C@@H](/C=N/O)[C@H]2CC3)c1 C15H19N3O4
O -0.1896 -2.7781 5.6931
C 0.0110 -2.7167 4.5095
O 0.7717 -3.5785 3.8187
N -0.5138 -1.7432 3.6811
C -1.3370 -0.7331 4.1396
C -1.6797 0.0388 3.0739
C -1.0414 -0.5205 1.9166
N -1.1698 0.0337 0.6425
C -0.5795 -0.4634 -0.4805
O 0.0616 -1.5017 -0.4405
C -0.8369 0.3044 -1.7790
C -1.3429 1.7268 -1.5933
C -0.1824 2.5690 -1.0222
C 1.1367 2.4810 -1.8138
C 1.6208 1.0498 -2.1319
C 2.2275 0.3279 -0.9705
N 2.3223 0.8970 0.1639
O 2.9277 0.0363 1.0956
C 0.3890 0.3698 -2.7126
C 0.0598 -1.0357 -3.2533
C -1.4017 -0.7419 -2.7981
C -0.3272 -1.6178 2.3050
H 1.0936 -4.2174 4.4641
H -1.5916 -0.6773 5.1812
H -2.3155 0.9076 3.0997
H -1.6809 0.8933 0.5780
H -1.6335 2.1107 -2.5741
H -2.2348 1.8189 -0.9660
H 0.0208 2.2595 0.0033
H -0.4843 3.6169 -0.9807
H 1.9049 3.0202 -1.2614
H 1.0057 2.9911 -2.7717
H 2.3943 1.1124 -2.9053
H 2.5786 -0.6922 -1.1018
H 2.8948 0.5515 1.9042
H 0.0644 1.0431 -3.5140
H 0.2263 -1.1934 -4.3167
H 0.4928 -1.8401 -2.6712
H -1.9727 -1.5682 -2.3823
H -1.9759 -0.2447 -3.5796
H 0.2869 -2.2958 1.7506

Rotational constants (GHz): 0.548, 0.168, 0.162